Dissociation curves, computed (gas phase, molecules kept rigid in the shapes that they have in contact, zero with the same shapes far apart, machine-learned potential, ±0.4 kJ/mol)

CC(=O)CCO and methylamine, CN, O···H:

distance (Å),energy (kJ/mol)
1.78,-10
1.98,-19
2.18,-21
2.38,-20
2.58,-18
2.88,-14
3.18,-10
3.68,-6
4.18,-4
5.18,-2
6.18,-1
8.18,0

C/N=C/C(N)=O and 2-pyridone, O=c1cccc[nH]1, O···H:

distance (Å),energy (kJ/mol)
1.44,-23
1.64,-51
1.84,-57
2.04,-53
2.24,-47
2.54,-37
2.84,-28
3.34,-18
3.84,-12
4.84,-6
5.84,-4
7.84,-2